Computed reaction enthalpies from bond strengths (gas phase, 298.15 K, bond dissociation enthalpies in kcal/mol, machine-learned potential, ±0.5 kcal/mol):

O=C(O)CC1C=CCC1 + chloromethane, CCl -> acetic acid, CC(=O)O + ClCC1C=CCC1
Broken: C-C in O=C(O)CC1C=CCC1 93.5, C-Cl in chloromethane, CCl 83.6
Formed: C-C in acetic acid, CC(=O)O 93.8, C-Cl in ClCC1C=CCC1 85.5
ΔH = 177.1 - 179.3 = -2.2 kcal/mol

CP(C)(=O)CCl + hydrogen, [H][H] -> hydrogen chloride, Cl + trimethylphosphine oxide, CP(C)(C)=O
Broken: Cl-C in CP(C)(=O)CCl 82.9, H-H in hydrogen, [H][H] 104.1
Formed: Cl-H in hydrogen chloride, Cl 103.0, C-H in trimethylphosphine oxide, CP(C)(C)=O 103.0
ΔH = 187.0 - 206.0 = -19.0 kcal/mol

O=NC(CCF)c1ccccc1 + chloromethane, CCl -> CC(N=O)c1ccccc1 + FCCCl
Broken: C-C in O=NC(CCF)c1ccccc1 57.7, C-Cl in chloromethane, CCl 83.6
Formed: C-C in CC(N=O)c1ccccc1 57.2, C-Cl in FCCCl 84.2
ΔH = 141.3 - 141.4 = -0.1 kcal/mol

N#CCC(=S)B(O)O + hydrogen, [H][H] -> OB(O)C=S + acetonitrile, CC#N
Broken: C-C in N#CCC(=S)B(O)O 69.3, H-H in hydrogen, [H][H] 104.1
Formed: C-H in OB(O)C=S 86.3, C-H in acetonitrile, CC#N 96.3
ΔH = 173.4 - 182.6 = -9.2 kcal/mol